# Computed reaction enthalpies from bond strengths (isolated molecules, 298.15 K, bond dissociation enthalpies in kcal/mol, ±0.5 kcal/mol)

CC(C#N)CCl + BrBr -> CC(C#N)C(Cl)Br + Br
Broken: C-H in CC(C#N)CCl 98.6, Br-Br in BrBr 46.0
Formed: C-Br in CC(C#N)C(Cl)Br 64.3, H-Br in Br 87.2
ΔH = 144.6 - 151.5 = -6.9 kcal/mol